# Proton affinities, calculated (isolated molecules, 298.15 K, ±0.5 kcal/mol)

## C=C(C=O)COC=CBr

ion formed: atom; proton affinity (kcal/mol)
C=C(C=[OH+])COC=CBr: O; 196.2

## C=C(CC#N)COC=Cc1ccc([N+](=O)[O-])cc1

C=C(CC#[NH+])COC=Cc1ccc([N+](=O)[O-])cc1: N; 189.0
C=C(CC#N)C[OH+]C=Cc1ccc([N+](=O)[O-])cc1: O; 187.1

## C=C(CC)COC=CC(C)(C)C

C=C(CC)C[OH+]C=CC(C)(C)C: O; 196.1

## C=C(CC)COC=CS

C=C(CC)COC=C[SH2+]: S; 195.0
C=C(CC)C[OH+]C=CS: O; 193.0

## C=C(CC)COC=Cc1ccc([N+](=O)[O-])cc1

C=C(CC)C[OH+]C=Cc1ccc([N+](=O)[O-])cc1: O; 187.8